**Computed isomers (isolated molecules, 298.15 K)**

C15H16BrN (±0.03 eV):

| isomer | relative enthalpy (eV) |
| --- | --- |
| Br[C@H](CCCc1ccccc1)c1ccncc1 | 0.340 |
| Nc1ccc(CC[C@H](Br)c2ccccc2)cc1 | 0.000 |

C11H14BrN3 (±0.03 eV):

| isomer | relative enthalpy (eV) |
| --- | --- |
| C=C[C@]12Nc3c[nH]cc3[C@H]1CCN[C@@H]2Br | 0.766 |
| N#C[C@H]1CC[C@H]2NC[C@H](C#N)[C@@]2(Br)CC1 | 0.000 |

C13H14O3 (±0.03 eV):

| isomer | relative enthalpy (eV) |
| --- | --- |
| C#C[C@H]1Cc2cc(C)c(O)cc2OC[C@@H]1O | 0.697 |
| OCCc1cccc(OCc2ccco2)c1 | 0.000 |

C7H14FNO (±0.02 eV):

| isomer | relative enthalpy (eV) |
| --- | --- |
| CC(C)[C@H]1CN(F)CCO1 | 2.228 |
| COCC[C@]1(F)CCNC1 | 0.861 |
| CC(C)N1CCO[C@H](F)C1 | 0.594 |
| CN(C)[C@H]1CCC[C@H](F)O1 | 0.386 |
| CC(C)CC(=N)OCCF | 0.347 |
| CC(C)CN(C=O)CCF | 0.000 |

C12H11N5O2 (±0.04 eV):

| isomer | relative enthalpy (eV) |
| --- | --- |
| C#Cc1[nH]nc2c(C(=O)O[C@H]3C[C@H]3CN)nncc12 | 3.255 |
| CCOc1cnnc(C(=O)Cc2ccn[nH]2)c1C#N | 1.296 |
| Cc1cc(NC(=O)Nc2ccc3nocc3c2)n[nH]1 | 0.000 |

C6H10N2O3 (±0.009 eV):

| isomer | relative enthalpy (eV) |
| --- | --- |
| NC(=O)[C@H]1CO[C@H](C(N)=O)C1 | 0.033 |
| NC(=O)[C@H]1CO[C@@H](C(N)=O)C1 | 0.000 |

C11H14O2 (±0.01 eV):

| isomer | relative enthalpy (eV) |
| --- | --- |
| OCC/C=C\COc1ccccc1 | 0.088 |
| OCC/C=C/COc1ccccc1 | 0.000 |

C10H12N4O2 (±0.011 eV):

| isomer | relative enthalpy (eV) |
| --- | --- |
| N#C[C@H]1CCC[C@@H](OC(=O)n2ccnn2)C1 | 0.011 |
| N#C[C@H]1CCC[C@H](OC(=O)n2ccnn2)C1 | 0.000 |